# Bond dissociation enthalpy by substituent (computed, isolated molecules, 298.15 K, ±0.02 eV)

substituent: molecule | product | bond dissociation enthalpy (eV)
- isopropenyl: C=C(C)C1C=C1C(F)F | C=C(C)C1[C]=C1C(F)F + [H] | 4.661
- trimethylsilyl: C[Si](C)(C)C1C=C1C(F)F | C[Si](C)(C)C1[C]=C1C(F)F + [H] | 4.708
- 2-oxopropyl: CC(=O)CC1C=C1C(F)F | CC(=O)CC1[C]=C1C(F)F + [H] | 4.753
- H: FC(F)C1=CC1 | FC(F)C1=[C]C1 + [H] | 4.774
- chloromethyl: FC(F)C1=CC1CCl | FC(F)C1=[C]C1CCl + [H] | 4.792
- cyanomethyl: N#CCC1C=C1C(F)F | N#CCC1[C]=C1C(F)F + [H] | 4.809
- trifluoromethyl: FC(F)C1=CC1C(F)(F)F | FC(F)C1=[C]C1C(F)(F)F + [H] | 4.954

- amino: NCC(N)CN | [NH]CC(N)CN + [H] | 4.302
- H: CC(N)CN | CC(N)C[NH] + [H] | 4.312
- acetyl: CC(=O)CC(N)CN | CC(=O)CC(N)C[NH] + [H] | 4.317
- ethynyl: C#CCC(N)CN | C#CCC(N)C[NH] + [H] | 4.320
- benzyl: NCC(N)CCc1ccccc1 | [NH]CC(N)CCc1ccccc1 + [H] | 4.322
- fluoro: NCC(N)CF | [NH]CC(N)CF + [H] | 4.327
- isopropyl: CC(C)CC(N)CN | CC(C)CC(N)C[NH] + [H] | 4.330
- cyano: N#CCC(N)CN | N#CCC(N)C[NH] + [H] | 4.335

- ethyl: CCCCCCC(=O)O | [CH2]CCC + [CH2]CC(=O)O | 3.843
- carboxy: O=C(O)CCCCC(=O)O | [CH2]CC(=O)O + [CH2]CC(=O)O | 3.848
- aminomethyl: NCCCCCC(=O)O | [CH2]CCN + [CH2]CC(=O)O | 3.867
- cyclopropyl: O=C(O)CCCCC1CC1 | [CH2]CC(=O)O + [CH2]CC1CC1 | 3.877
- hydroxymethyl: O=C(O)CCCCCO | [CH2]CC(=O)O + [CH2]CCO | 3.882
- benzyl: O=C(O)CCCCCc1ccccc1 | [CH2]CC(=O)O + [CH2]CCc1ccccc1 | 3.891
- methoxy: COCCCCC(=O)O | [CH2]COC + [CH2]CC(=O)O | 3.926
- nitro: O=C(O)CCCC[N+](=O)[O-] | [CH2]CC(=O)O + [CH2]C[N+](=O)[O-] | 3.966